Calculated conformers (isolated molecules, atoms numbered as in the SMILES, hydrogens last, from a machine-learned potential, ±0.1 kcal/mol)

C#CCC(=O)C(=O)CC(C)=O:

conformer	shape	ΔE (kcal/mol)
1	C2-C3-C4-O5 5°; C3-C4-C6-O7 25°; C4-C6-C8-C9 64°; C6-C8-C9-C10 -171°	0.00
2	C2-C3-C4-O5 -3°; C3-C4-C6-O7 -23°; C4-C6-C8-C9 -63°; C6-C8-C9-C10 168°	0.01
3	C2-C3-C4-O5 5°; C3-C4-C6-O7 26°; C4-C6-C8-C9 66°; C6-C8-C9-C10 -178°	0.03
4	C2-C3-C4-O5 114°; C3-C4-C6-O7 -18°; C4-C6-C8-C9 -62°; C6-C8-C9-C10 162°	1.23

Nc1ccc(C/N=C/B(O)O)cc1:

conformer	shape	ΔE (kcal/mol)
1	H14-N1-C2-C3 -27°; C4-C5-C6-N7 110°; C5-C6-N7-C8 -121°; N7-C8-B9-O10 -2°; C8-B9-O10-H21 0°; hydrogen bond O10-H···N7 2.28 Å	0.00
2	H14-N1-C2-C3 -156°; C4-C5-C6-N7 -101°; C5-C6-N7-C8 118°; N7-C8-B9-O10 -179°; C8-B9-O10-H21 180°; hydrogen bond O11-H···N7 2.27 Å	0.03
3	H14-N1-C2-C3 -27°; C4-C5-C6-N7 96°; C5-C6-N7-C8 -117°; N7-C8-B9-O10 178°; C8-B9-O10-H21 0°; hydrogen bond O11-H···N7 2.27 Å	2.65
4	H14-N1-C2-C3 -27°; C4-C5-C6-N7 112°; C5-C6-N7-C8 -119°; N7-C8-B9-O10 -180°; C8-B9-O10-H21 0°	6.38

CC#CNC(=S)Nc1ccc([N+](=O)[O-])cc1:

conformer	shape	ΔE (kcal/mol)
1	C3-N4-C5-S6 179°; N4-C5-N7-C8 179°; C5-N7-C8-C9 16°; C10-C11-N12-O13 180°	0.00
2	C3-N4-C5-S6 180°; N4-C5-N7-C8 180°; C5-N7-C8-C9 14°; C10-C11-N12-O13 180°	0.01
3	C3-N4-C5-S6 -156°; N4-C5-N7-C8 34°; C5-N7-C8-C9 -160°; C10-C11-N12-O13 -2°	3.26
4	C3-N4-C5-S6 3°; N4-C5-N7-C8 15°; C5-N7-C8-C9 35°; C10-C11-N12-O13 -2°	4.68
5	C3-N4-C5-S6 -3°; N4-C5-N7-C8 -18°; C5-N7-C8-C9 150°; C10-C11-N12-O13 -179°	4.76

CC(=O)OC[C@H](C(=O)O)C(=O)NCC(F)(F)F:

conformer	shape	ΔE (kcal/mol)
1	C1-C2-O4-C5 -174°; C2-O4-C5-C6 -112°; O4-C5-C6-C7 -153°; C5-C6-C7-O8 11°; C6-C7-O9-H24 9°; hydrogen bond O9-H···O11 1.73 Å; hydrogen bond N12-H···O3 1.88 Å	0.00
2	C1-C2-O4-C5 178°; C2-O4-C5-C6 -93°; O4-C5-C6-C7 65°; C5-C6-C7-O8 -94°; C6-C7-O9-H24 -173°; hydrogen bond N12-H···O8 1.92 Å	0.19
3	C1-C2-O4-C5 -178°; C2-O4-C5-C6 -80°; O4-C5-C6-C7 -98°; C5-C6-C7-O8 36°; C6-C7-O9-H24 12°; hydrogen bond O9-H···O11 1.65 Å; hydrogen bond N12-H···O3 1.87 Å	0.23
4	C1-C2-O4-C5 179°; C2-O4-C5-C6 74°; O4-C5-C6-C7 -129°; C5-C6-C7-O8 -125°; C6-C7-O9-H24 1°; hydrogen bond O9-H···O3 1.73 Å; hydrogen bond N12-H···O8 1.85 Å	1.29
5	C1-C2-O4-C5 -178°; C2-O4-C5-C6 -78°; O4-C5-C6-C7 -60°; C5-C6-C7-O8 159°; C6-C7-O9-H24 -178°; hydrogen bond N12-H···O8 2.21 Å	1.62